**Computed reaction energies (isolated molecules, 298.15 K, machine-learned potential, ±0.03 eV)**

reaction	type	heat of reaction (eV)
C#CCCC(CC=C)N=O + methane, C -> C#CCCCN=O + 1-butene, C=CCC	exchange of groups with methane	0.238
C#CCCC(CC=C)N=O + 1,3-butadiene, C=CC=C -> C#CCCC(CC1CC=CCC1)N=O	Diels-Alder reaction with 1,3-butadiene	-1.723
C#CCCC(N=O)P(C)C + chlorine, ClCl -> C#CCCC(N=O)P(C)CCl + hydrogen chloride, Cl	chlorination of a saturated carbon	-1.059
C#CCCC(N=O)P(C)C + methane, C -> ethylacetylene, C#CCC + CC(N=O)P(C)C	exchange of groups with methane	0.122
C#CCCN=O + chlorine, ClCl -> C#CC(Cl)CN=O + hydrogen chloride, Cl	chlorination of a saturated carbon	-1.036
C#CCCN=O + hydrogen, [H][H] -> C=CCCN=O	hydrogenation of the C#C bond to C=C	-1.744
C=C(C)C(CN(C)C)N=O + methane, C -> C=C(C)CN=O + CCN(C)C	exchange of groups with methane	0.216
C=C(C)C(CN(C)C)N=O + hydrogen chloride, Cl -> CN(C)CC(N=O)C(C)(C)Cl	addition of hydrogen chloride to the C=C bond	-0.701